Isomers, calculated (isolated molecules, 298.15 K, machine-learned potential, ±0.3 kcal/mol)

**C8H18O2Si**

| isomer | enthalpy above the lowest of these (kcal/mol) |
| --- | --- |
| C[Si](C)(C)C/C(O)=C/CCO | 0.0 |
| C[Si](C)(C)C/C(O)=C\CCO | 2.1 |

**C6H6N2O**

| isomer | enthalpy above the lowest of these (kcal/mol) |
| --- | --- |
| CC(=O)c1ccncn1 | 0.0 |
| C=Cc1ccnc(O)n1 | 0.7 |
| C=Cc1ncc(O)cn1 | 13.2 |
| N#CCc1ccc(N)o1 | 14.5 |
| N#Cc1cocc1CN | 19.8 |
| C=Cc1cc(C=O)[nH]n1 | 22.7 |
| O/N=C/c1ccccn1 | 33.9 |
| N#CC/N=C/C=C/C=O | 35.9 |
| C#CCC(=O)NCC#N | 35.9 |
| C#Cc1nccn1CO | 42.5 |
| C#Cc1coc(CN)n1 | 46.8 |
| CC#Cc1cc(N)no1 | 61.4 |